**Bond strengths, calculated (isolated molecules, 298.15 K, ±2 kJ/mol)**

**CC(=O)C=CC(O)Cc1ccccc1**

bond	radicals formed	bond dissociation enthalpy (kJ/mol)
C-C	[CH3] (methyl radical) + O=[C]C=CC(O)Cc1ccccc1	352
C-C	C[C]=O (acetyl radical) + [CH]=CC(O)Cc1ccccc1	406
C-C	[CH]=CC(C)=O + O[CH]Cc1ccccc1	411
C-O	CC(=O)C=C[CH]Cc1ccccc1 + [OH] (hydroxyl radical)	335
C-C	CC(=O)C=C[CH]O + [CH2]c1ccccc1 (benzyl radical)	239
C-C	[CH2]C(O)C=CC(C)=O + [c]1ccccc1 (phenyl radical)	440
C-H	[CH2]C(=O)C=CC(O)Cc1ccccc1 + [H] (hydrogen atom)	401
C-H	CC(=O)[C]=CC(O)Cc1ccccc1 + [H] (hydrogen atom)	458
C-H	CC(=O)C=[C]C(O)Cc1ccccc1 + [H] (hydrogen atom)	449
C-H	CC(=O)C=C[C](O)Cc1ccccc1 + [H] (hydrogen atom)	281
O-H	CC(=O)C=CC([O])Cc1ccccc1 + [H] (hydrogen atom)	450
C-H	CC(=O)C=CC(O)[CH]c1ccccc1 + [H] (hydrogen atom)	381
C-H	CC(=O)C=CC(O)Cc1[c]cccc1 + [H] (hydrogen atom)	472
C-H	CC(=O)C=CC(O)Cc1c[c]ccc1 + [H] (hydrogen atom)	471
C-H	CC(=O)C=CC(O)Cc1cc[c]cc1 + [H] (hydrogen atom)	473

**CN(C)C1NC1C(=O)O**

bond	radicals formed	bond dissociation enthalpy (kJ/mol)
C-N	[CH3] (methyl radical) + C[N]C1NC1C(=O)O	331
C-N	C[N]C + O=C(O)C1[CH]N1	371
C-C	CN(C)C1[CH]N1 + O=[C]O	421
C-O	CN(C)C1NC1[C]=O + [OH] (hydroxyl radical)	461
C-H	[CH2]N(C)C1NC1C(=O)O + [H] (hydrogen atom)	389
C-H	CN(C)[C]1NC1C(=O)O + [H] (hydrogen atom)	413
N-H	CN(C)C1[N]C1C(=O)O + [H] (hydrogen atom)	409
C-H	CN(C)C1N[C]1C(=O)O + [H] (hydrogen atom)	426
O-H	CN(C)C1NC1C([O])=O + [H] (hydrogen atom)	464

**CC(=O)CC=Cc1cccc(OC(C)=O)c1**

bond	radicals formed	bond dissociation enthalpy (kJ/mol)
C-C	[CH3] (methyl radical) + CC(=O)Oc1cccc(C=CC[C]=O)c1	358
C-C	C[C]=O (acetyl radical) + [CH2]C=Cc1cccc(OC(C)=O)c1	273
C-C	[CH2]C(C)=O + [CH]=Cc1cccc(OC(C)=O)c1	403
C-C	[CH]=CCC(C)=O + CC(=O)Oc1c[c]ccc1	494
C-O	CC(=O)CC=Cc1c[c]ccc1 + CC([O])=O	423
C-O	CC(=O)CC=Cc1cccc([O])c1 + C[C]=O (acetyl radical)	322
C-C	CC(=O)CC=Cc1cccc(O[C]=O)c1 + [CH3] (methyl radical)	394
C-H	[CH2]C(=O)CC=Cc1cccc(OC(C)=O)c1 + [H] (hydrogen atom)	407
C-H	CC(=O)[CH]C=Cc1cccc(OC(C)=O)c1 + [H] (hydrogen atom)	324
C-H	CC(=O)C[C]=Cc1cccc(OC(C)=O)c1 + [H] (hydrogen atom)	456
C-H	CC(=O)CC=[C]c1cccc(OC(C)=O)c1 + [H] (hydrogen atom)	442
C-H	CC(=O)CC=Cc1[c]ccc(OC(C)=O)c1 + [H] (hydrogen atom)	475
C-H	CC(=O)CC=Cc1c[c]cc(OC(C)=O)c1 + [H] (hydrogen atom)	472
C-H	CC(=O)CC=Cc1cc[c]c(OC(C)=O)c1 + [H] (hydrogen atom)	481
C-H	[CH2]C(=O)Oc1cccc(C=CCC(C)=O)c1 + [H] (hydrogen atom)	412
C-H	CC(=O)CC=Cc1[c]c(OC(C)=O)ccc1 + [H] (hydrogen atom)	472

**CC(=O)OCSCN(C)C**

bond	radicals formed	bond dissociation enthalpy (kJ/mol)
C-C	[CH3] (methyl radical) + CN(C)CSCO[C]=O	400
C-O	C[C]=O (acetyl radical) + CN(C)CSC[O]	407
C-O	CC([O])=O + [CH2]SCN(C)C	341
C-S	[CH2]OC(C)=O + CN(C)C[S]	305
C-S	CC(=O)OC[S] + [CH2]N(C)C	284
C-N	[CH2]SCOC(C)=O + C[N]C	315
C-N	C[N]CSCOC(C)=O + [CH3] (methyl radical)	335
C-H	[CH2]C(=O)OCSCN(C)C + [H] (hydrogen atom)	414
C-H	CC(=O)O[CH]SCN(C)C + [H] (hydrogen atom)	403
C-H	CC(=O)OCS[CH]N(C)C + [H] (hydrogen atom)	380
C-H	[CH2]N(C)CSCOC(C)=O + [H] (hydrogen atom)	395